**Reaction enthalpies from bond strengths (computed, isolated molecules, 298.15 K, bond dissociation enthalpies in kJ/mol, from a machine-learned potential, ±2 kJ/mol)**

CC(=O)NCCCCC(N)=O + hydrogen fluoride, F → CC(=O)NCCCF + acetamide, CC(N)=O; broken C-C in CC(=O)NCCCCC(N)=O 375, F-H in hydrogen fluoride, F 570; formed C-F in CC(=O)NCCCF 476, C-H in acetamide, CC(N)=O 412; ΔH 945 - 888 = 57 kJ/mol

O=NCCB(O)O + chloromethane, CCl → CN=O + OB(O)CCCl; broken N-C in O=NCCB(O)O 170, C-Cl in chloromethane, CCl 350; formed N-C in CN=O 166, C-Cl in OB(O)CCCl 354; ΔH 520 - 520 = 0 kJ/mol

FCCOc1ccccc1 + hydrogen chloride, Cl → ClCOc1ccccc1 + fluoromethane, CF; broken C-C in FCCOc1ccccc1 372, Cl-H in hydrogen chloride, Cl 431; formed C-Cl in ClCOc1ccccc1 345, C-H in fluoromethane, CF 423; ΔH 803 - 768 = 35 kJ/mol

N#Cc1ccc(F)s1 + hydrogen fluoride, F → fluorine, FF + 2-cyanothiophene, N#Cc1cccs1; broken F-C in N#Cc1ccc(F)s1 518, F-H in hydrogen fluoride, F 570; formed F-F in fluorine, FF 160, C-H in 2-cyanothiophene, N#Cc1cccs1 494; ΔH 1088 - 654 = 434 kJ/mol